# Isomers, computed (gas phase, 298.15 K)

## C12H14N4OS (±1.2 kJ/mol)

| isomer | relative enthalpy (kJ/mol) |
| --- | --- |
| NNc1[nH]ccc1/N=C/[C@H]1CCOc2sccc21 | 0 |
| NNc1[nH]ccc1/N=C\[C@H]1CCOc2sccc21 | 15 |

## C13H17N5O3 (±4 kJ/mol)

| isomer | relative enthalpy (kJ/mol) |
| --- | --- |
| CC(=O)Nc1cn(C(=O)Nc2cc(C)on2)cc1CCN | 0 |
| COC(=O)c1nccn1[C@H](O)c1cnnc(C(C)(C)C)n1 | 51 |
| CNc1[nH]cnc1O[C@H]1CC[C@H](CC(=O)n2cccn2)O1 | 67 |
| Oc1nncn1/C(=C\[C@H]1CCCOCC1)Oc1ncc[nH]1 | 154 |
| CO[C@](O)(CO)[C@@H](C)c1nccnc1/C=C/n1ccnn1 | 169 |
| C#C[C@H]1COCCN[C@H]1N(CO)C(=O)Nc1cncnc1 | 187 |
| COC(=O)c1cncc(N(C)c2nnno2)c1C(C)(C)C | 206 |
| CN(CN(C)c1ocnc1NO)c1ccccc1/C=N/O | 393 |